Computed conformers (gas phase, atoms numbered as in the SMILES, hydrogens last, ±0.1 kcal/mol)

COc1cccc(CCc2ccc3nnncc3n2)c1

conformer	shape	ΔE (kcal/mol)
1	C1-O2-C3-C4 -176°; C6-C7-C8-C9 84°; C7-C8-C9-C10 56°; C8-C9-C10-C11 -100°	0.00
2	C1-O2-C3-C4 177°; C6-C7-C8-C9 -82°; C7-C8-C9-C10 -56°; C8-C9-C10-C11 96°	0.03
3	C1-O2-C3-C4 0°; C6-C7-C8-C9 99°; C7-C8-C9-C10 -61°; C8-C9-C10-C11 92°	0.67
4	C1-O2-C3-C4 178°; C6-C7-C8-C9 99°; C7-C8-C9-C10 -61°; C8-C9-C10-C11 93°	0.84

COc1cccc(CN(B(O)O)c2ccccn2)c1

conformer	shape	ΔE (kcal/mol)
1	C1-O2-C3-C4 -179°; C6-C7-C8-N9 152°; C7-C8-N9-B10 107°; C8-N9-B10-O11 -2°; N9-B10-O11-H28 180°; hydrogen bond O12-H···N18 1.78 Å	0.00
2	C1-O2-C3-C4 -1°; C6-C7-C8-N9 156°; C7-C8-N9-B10 107°; C8-N9-B10-O11 179°; N9-B10-O11-H28 -1°; hydrogen bond O11-H···N18 1.78 Å	0.53
3	C1-O2-C3-C4 -1°; C6-C7-C8-N9 -28°; C7-C8-N9-B10 108°; C8-N9-B10-O11 180°; N9-B10-O11-H28 0°; hydrogen bond O11-H···N18 1.78 Å	0.53
4	C1-O2-C3-C4 180°; C6-C7-C8-N9 -50°; C7-C8-N9-B10 -72°; C8-N9-B10-O11 170°; N9-B10-O11-H28 -178°	11.62

COc1cccc(CN[C@@H]2CC[C@@H](C(F)(F)F)N[C@@]2(N)C#N)c1

conformer	shape	ΔE (kcal/mol)
1	C1-O2-C3-C4 -178°; C6-C7-C8-N9 74°; C7-C8-N9-C10 52°; C8-N9-C10-C11 -149°; C12-C13-C14-F15 -65°; N9 on C10 equatorial; C14 on C13 equatorial; N20 on C19 axial; C21 on C19 equatorial; hydrogen bond N20-H···N9 2.26 Å	0.00
2	C1-O2-C3-C4 -1°; C6-C7-C8-N9 -90°; C7-C8-N9-C10 176°; C8-N9-C10-C11 -135°; C12-C13-C14-F15 -65°; N9 on C10 equatorial; C14 on C13 equatorial; N20 on C19 axial; C21 on C19 equatorial	2.08
3	C1-O2-C3-C4 1°; C6-C7-C8-N9 -99°; C7-C8-N9-C10 175°; C8-N9-C10-C11 -131°; C12-C13-C14-F15 -64°; N9 on C10 equatorial; C14 on C13 equatorial; N20 on C19 axial; C21 on C19 equatorial	5.70
4	C1-O2-C3-C4 -180°; C6-C7-C8-N9 30°; C7-C8-N9-C10 175°; C8-N9-C10-C11 -137°; C12-C13-C14-F15 56°; N9 on C10 equatorial; C14 on C13 equatorial; N20 on C19 axial; C21 on C19 equatorial	6.18
5	C1-O2-C3-C4 0°; C6-C7-C8-N9 112°; C7-C8-N9-C10 -57°; C8-N9-C10-C11 -80°; C12-C13-C14-F15 56°; hydrogen bond N9-H···N20 2.26 Å	6.61

COc1cccc(CN[C@@H]2CC[C@@H](C(F)(F)F)N[C@]2(N)C#N)c1

conformer	shape	ΔE (kcal/mol)
1	C1-O2-C3-C4 -178°; C6-C7-C8-N9 154°; C7-C8-N9-C10 -104°; C8-N9-C10-C11 -150°; C12-C13-C14-F15 -174°; N9 on C10 equatorial; C14 on C13 equatorial; N20 on C19 equatorial; C21 on C19 axial	0.00
2	C1-O2-C3-C4 0°; C6-C7-C8-N9 48°; C7-C8-N9-C10 59°; C8-N9-C10-C11 -169°; C12-C13-C14-F15 -53°; N9 on C10 equatorial; C14 on C13 equatorial; N20 on C19 equatorial; C21 on C19 axial	2.28
3	C1-O2-C3-C4 -180°; C6-C7-C8-N9 46°; C7-C8-N9-C10 58°; C8-N9-C10-C11 -170°; C12-C13-C14-F15 -53°; N9 on C10 equatorial; C14 on C13 equatorial; N20 on C19 equatorial; C21 on C19 axial	2.53
4	C1-O2-C3-C4 -180°; C6-C7-C8-N9 -40°; C7-C8-N9-C10 -177°; C8-N9-C10-C11 -71°; C12-C13-C14-F15 -174°; N9 on C10 equatorial; C14 on C13 equatorial; N20 on C19 equatorial; C21 on C19 axial	3.91
5	C1-O2-C3-C4 1°; C6-C7-C8-N9 133°; C7-C8-N9-C10 -77°; C8-N9-C10-C11 61°; C12-C13-C14-F15 -52°; N9 on C10 equatorial; C14 on C13 equatorial; N20 on C19 equatorial; C21 on C19 axial	5.61